Bond dissociation enthalpy by substituent, calculated (isolated molecules, 298.15 K, ±3 kJ/mol)

{"substituent": "vinyl", "molecule": "C=CCOC(=O)c1cccc(C(C)=O)c1", "product": "C=CCOC(=O)c1[c]c(C(C)=O)ccc1 + [H]", "bond_dissociation_enthalpy_kj_per_mol": 472}
{"substituent": "dimethylamino", "molecule": "CC(=O)c1cccc(C(=O)OCN(C)C)c1", "product": "CC(=O)c1[c]c(C(=O)OCN(C)C)ccc1 + [H]", "bond_dissociation_enthalpy_kj_per_mol": 472}
{"substituent": "bromo", "molecule": "CC(=O)c1cccc(C(=O)OCBr)c1", "product": "CC(=O)c1[c]c(C(=O)OCBr)ccc1 + [H]", "bond_dissociation_enthalpy_kj_per_mol": 472}
{"substituent": "methyl", "molecule": "CCOC(=O)c1cccc(C(C)=O)c1", "product": "CCOC(=O)c1[c]c(C(C)=O)ccc1 + [H]", "bond_dissociation_enthalpy_kj_per_mol": 473}
{"substituent": "methoxycarbonyl", "molecule": "COC(=O)COC(=O)c1cccc(C(C)=O)c1", "product": "COC(=O)COC(=O)c1[c]c(C(C)=O)ccc1 + [H]", "bond_dissociation_enthalpy_kj_per_mol": 473}
{"substituent": "fluoro", "molecule": "CC(=O)c1cccc(C(=O)OCF)c1", "product": "CC(=O)c1[c]c(C(=O)OCF)ccc1 + [H]", "bond_dissociation_enthalpy_kj_per_mol": 473}
{"substituent": "trifluoromethyl", "molecule": "CC(=O)c1cccc(C(=O)OCC(F)(F)F)c1", "product": "CC(=O)c1[c]c(C(=O)OCC(F)(F)F)ccc1 + [H]", "bond_dissociation_enthalpy_kj_per_mol": 473}
{"substituent": "amino", "molecule": "CC(=O)c1cccc(C(=O)OCN)c1", "product": "CC(=O)c1[c]c(C(=O)OCN)ccc1 + [H]", "bond_dissociation_enthalpy_kj_per_mol": 477}